Conformers, calculated (isolated molecules, atoms numbered as in the SMILES, hydrogens last, ±0.004 eV):

O=C1[C@H](c2ccc(Cl)cc2)CC[C@H]1[C@@H]1CO1:

| conformer | shape | ΔE (eV) |
| --- | --- | --- |
| 1 | C2-C3-C4-C5 -48°; C12-C13-C14-C15 145° | 0.000 |
| 2 | C2-C3-C4-C5 -18°; C12-C13-C14-C15 150° | 0.052 |
| 3 | C2-C3-C4-C5 129°; C12-C13-C14-C15 30° | 0.062 |
| 4 | C2-C3-C4-C5 1°; C12-C13-C14-C15 18° | 0.097 |
| 5 | C2-C3-C4-C5 -125°; C12-C13-C14-C15 -82° | 0.105 |

O=C1[C@@H]([C@H]2CO2)CC[C@H]1c1ccc(Cl)cc1:

| conformer | shape | ΔE (eV) |
| --- | --- | --- |
| 1 | C2-C3-C4-C5 -33°; C8-C9-C10-C11 -118° | 0.000 |
| 2 | C2-C3-C4-C5 -32°; C8-C9-C10-C11 8° | 0.051 |
| 3 | C2-C3-C4-C5 -22°; C8-C9-C10-C11 -88° | 0.076 |
| 4 | C2-C3-C4-C5 -20°; C8-C9-C10-C11 4° | 0.095 |
| 5 | C2-C3-C4-C5 99°; C8-C9-C10-C11 179° | 0.099 |

O=C1[C@@H]([C@@H]2CO2)CC[C@H]1c1ccc(Cl)cc1:

| conformer | shape | ΔE (eV) |
| --- | --- | --- |
| 1 | C2-C3-C4-C5 155°; C8-C9-C10-C11 -116° | 0.000 |
| 2 | C2-C3-C4-C5 146°; C8-C9-C10-C11 -95° | 0.007 |
| 3 | C2-C3-C4-C5 160°; C8-C9-C10-C11 1° | 0.023 |
| 4 | C2-C3-C4-C5 -92°; C8-C9-C10-C11 -110° | 0.052 |
| 5 | C2-C3-C4-C5 -94°; C8-C9-C10-C11 176° | 0.055 |

O=C[P@H]CCC(=O)O:

| conformer | shape | ΔE (eV) |
| --- | --- | --- |
| 1 | O1-C2-P3-C4 -26°; C2-P3-C4-C5 -62°; P3-C4-C5-C6 -70°; C4-C5-C6-O7 -6°; C5-C6-O8-H15 179° | 0.000 |
| 2 | O1-C2-P3-C4 -27°; C2-P3-C4-C5 -58°; P3-C4-C5-C6 -178°; C4-C5-C6-O7 3°; C5-C6-O8-H15 180° | 0.030 |
| 3 | O1-C2-P3-C4 -26°; C2-P3-C4-C5 83°; P3-C4-C5-C6 176°; C4-C5-C6-O7 -1°; C5-C6-O8-H15 -180° | 0.038 |
| 4 | O1-C2-P3-C4 -35°; C2-P3-C4-C5 -76°; P3-C4-C5-C6 63°; C4-C5-C6-O7 -94°; C5-C6-O8-H15 -173° | 0.064 |
| 5 | O1-C2-P3-C4 -29°; C2-P3-C4-C5 -177°; P3-C4-C5-C6 -178°; C4-C5-C6-O7 -2°; C5-C6-O8-H15 180° | 0.092 |

C1OOCC1[C@H]1CO1:

| conformer | shape | ΔE (eV) |
| --- | --- | --- |
| 1 | C4-C5-C6-C7 100° | 0.000 |
| 2 | C4-C5-C6-C7 -27° | 0.008 |
| 3 | C4-C5-C6-C7 -140° | 0.063 |

CSCN(C)C(C)=O:

| conformer | shape | ΔE (eV) |
| --- | --- | --- |
| 1 | C1-S2-C3-N4 71°; S2-C3-N4-C5 73°; C3-N4-C6-C7 -180° | 0.000 |
| 2 | C1-S2-C3-N4 -63°; S2-C3-N4-C5 -63°; C3-N4-C6-C7 11° | 0.042 |
| 3 | C1-S2-C3-N4 69°; S2-C3-N4-C5 -91°; C3-N4-C6-C7 9° | 0.087 |
| 4 | C1-S2-C3-N4 -60°; S2-C3-N4-C5 105°; C3-N4-C6-C7 4° | 0.101 |
| 5 | C1-S2-C3-N4 177°; S2-C3-N4-C5 -79°; C3-N4-C6-C7 9° | 0.102 |